Isomers (calculated, isolated molecules, 298.15 K)

**C8H10N2 (±0.2 kcal/mol)**

isomer,ΔH relative to the lowest isomer listed (kcal/mol)
C[C@H]1N[C@@H]1c1ccncc1,0.0
C[C@H]1N[C@H]1c1ccncc1,0.2

**C15H16F3N5O (±0.3 kcal/mol)**

isomer,ΔH relative to the lowest isomer listed (kcal/mol)
O=C(C[C@H]1C[C@@]1(CCNc1ccncc1)C(F)(F)F)c1ncn[nH]1,0.0
O=C(C[C@H]1C[C@]1(CCNc1ccncc1)C(F)(F)F)c1ncn[nH]1,1.5

**C7H10ClN (±0.19 kcal/mol)**

isomer,ΔH relative to the lowest isomer listed (kcal/mol)
N#C[C@H]1CCC[C@H](Cl)C1,0.0
N#C[C@H]1CCC[C@@H](Cl)C1,0.5

**C15H13Cl2F3N2O2 (±0.3 kcal/mol)**

isomer,ΔH relative to the lowest isomer listed (kcal/mol)
CC(=O)[C@]1(Cl)[C@@H](C#Cc2cccnn2)CC[C@H](OC(F)(F)F)[C@H]1Cl,0.0
CC(=O)[C@]1(Cl)[C@H](C#Cc2cccnn2)CC[C@H](OC(F)(F)F)[C@H]1Cl,1.5
CC(=O)[C@]1(Cl)[C@@H](C#Cc2cccnn2)CC[C@H](OC(F)(F)F)[C@@H]1Cl,2.7
CC(=O)[C@]1(Cl)[C@H](C#Cc2cccnn2)CC[C@@H](OC(F)(F)F)[C@H]1Cl,3.4

**C13H16O (±0.2 kcal/mol)**

isomer,ΔH relative to the lowest isomer listed (kcal/mol)
c1ccc([C@H]2C[C@H](C3CC3)CO2)cc1,0.0
c1ccc([C@H]2C[C@@H](C3CC3)CO2)cc1,0.1

**C3H4ClF3S (±0.4 kcal/mol)**

isomer,ΔH relative to the lowest isomer listed (kcal/mol)
FC(F)(F)[C@H](Cl)CS,0.0
FC(F)(F)C[C@H](S)Cl,0.2
FC(F)(F)CSCCl,1.5

**C9H13NO2 (±0.2 kcal/mol)**

isomer,ΔH relative to the lowest isomer listed (kcal/mol)
C#CC[C@@H]1CC[C@@H]([N+](=O)[O-])CC1,0.0
C#CC[C@@H]1CC[C@H]([N+](=O)[O-])CC1,0.5

**C6H14N2 (±0.18 kcal/mol)**

isomer,ΔH relative to the lowest isomer listed (kcal/mol)
N[C@@H]1CC[C@@H](N)CC1,0.0
N[C@@H]1CC[C@H](N)CC1,1.0